Geometry, calculated (gas phase, Å, at the energy minimum):

**COc1cccc(NC(=O)CC2CC2)c1, C12H15NO2**

30
C12H15NO2
C 1.134 3.201 3.101
O 1.621 1.954 3.563
C 1.367 0.867 2.789
C 1.849 -0.348 3.275
C 1.634 -1.501 2.539
C 0.947 -1.458 1.331
C 0.468 -0.239 0.858
N -0.222 -0.255 -0.366
C -0.778 0.784 -1.054
O -0.766 1.944 -0.682
C -1.416 0.397 -2.380
C -1.791 -1.050 -2.557
C -0.750 -2.040 -3.027
C -1.866 -1.617 -3.942
C 0.674 0.937 1.584
H 0.046 3.195 3.026
H 1.447 3.932 3.838
H 1.560 3.456 2.129
H 2.380 -0.364 4.215
H 2.002 -2.448 2.908
H 0.780 -2.363 0.762
H -0.301 -1.155 -0.809
H -2.285 1.044 -2.493
H -0.708 0.690 -3.161
H -2.521 -1.428 -1.853
H 0.239 -1.657 -3.238
H -0.778 -3.044 -2.633
H -2.640 -2.337 -4.155
H -1.618 -0.958 -4.760
H 0.292 1.862 1.192

Rotational constants (GHz): 1.273, 0.297, 0.244

**O=CC(F)(F)F, C2HF3O**

7
C2HF3O
O 0.777 0.519 -1.614
C 0.188 -0.214 -0.875
C -0.117 0.160 0.581
F 0.335 1.356 0.898
F 0.438 -0.742 1.394
F -1.437 0.130 0.777
H -0.185 -1.208 -1.162

Rotational constants (GHz): 5.526, 3.004, 2.952

**FCC=C=CC[SiH3], C5H9FSi**

16
C5H9FSi
F -2.041 -2.087 2.146
C -1.132 -1.060 2.384
C 0.155 -1.352 1.686
C 0.665 -0.553 0.782
C 1.168 0.250 -0.119
C 0.864 0.173 -1.589
Si -0.228 1.601 -2.137
H -1.570 -0.132 2.025
H -0.993 -1.010 3.464
H 0.672 -2.264 1.961
H 1.829 1.044 0.214
H 0.364 -0.767 -1.824
H 1.794 0.203 -2.162
H 0.403 2.879 -1.750
H -1.545 1.498 -1.479
H -0.405 1.577 -3.602

Rotational constants (GHz): 4.173, 0.777, 0.700

**C=C/C=C/OCC(=C)CF, C8H11FO**

21
C8H11FO
C 1.260 4.143 0.200
C 1.659 2.894 0.466
C 0.876 1.708 0.170
C 1.336 0.484 0.471
O 0.731 -0.705 0.256
C -0.550 -0.650 -0.362
C -1.067 -2.050 -0.462
C -1.384 -2.603 -1.632
C -1.211 -2.797 0.823
F -2.062 -2.099 1.677
H 0.301 4.338 -0.263
H 1.881 4.993 0.438
H 2.625 2.735 0.933
H -0.088 1.848 -0.300
H 2.300 0.343 0.942
H -0.468 -0.197 -1.353
H -1.218 -0.041 0.252
H -1.793 -3.603 -1.686
H -1.239 -2.072 -2.562
H -0.252 -2.886 1.332
H -1.638 -3.784 0.657

Rotational constants (GHz): 2.896, 0.503, 0.476

**C/C=C/C=C/Cl, C5H7Cl**

13
C5H7Cl
C 1.268 -0.474 1.949
C 0.163 -0.549 0.948
C 0.101 0.185 -0.171
C -0.990 0.089 -1.122
C -1.043 0.831 -2.231
Cl -2.340 0.720 -3.361
H 0.886 -0.192 2.931
H 1.755 -1.443 2.065
H 2.020 0.254 1.651
H -0.642 -1.248 1.151
H 0.895 0.891 -0.392
H -1.786 -0.615 -0.915
H -0.289 1.553 -2.504

Rotational constants (GHz): 25.303, 0.841, 0.818

**C/C=C/C=C\Cl, C5H7Cl**

13
C5H7Cl
C 0.013 -2.043 -1.146
C -0.506 -0.932 -0.296
C 0.187 0.172 0.017
C -0.360 1.229 0.843
C 0.260 2.358 1.200
Cl 1.872 2.751 0.721
H -0.621 -2.191 -2.021
H 1.026 -1.838 -1.485
H 0.018 -2.984 -0.594
H -1.516 -1.036 0.090
H 1.196 0.298 -0.356
H -1.371 1.102 1.211
H -0.199 3.114 1.815

Rotational constants (GHz): 8.180, 1.144, 1.010